Molecules heated until they break, 1.5 ps at each temperature, computed

SMILES,first breaks at (K),bonds broken,pieces
N#CPOC=CC12CC(C(=O)O)(C1)C2,4000,"C=C, 4 C–C, 2 C–H, C–O and O–P","C3H4, C3H3, CHNP, CHO, CO and HO"
BC(C)(C)C12C3C4C5C3C1C5(C(F)(F)F)C42,3200,"B–C, B–H, 5 C–C and 3 C–H","C12H11BF3, H2 (hydrogen) and H"
CC(C)(C)C1C(C(C)(C)C)C(C(C)(C)C)C1C(C)(C)C,3200,3 C–C and C–H,"C8H13, 2 C4H9, C4H8 and H"
O=C(NCl)Oc1cc2ccc3c(OC(=O)NCl)ccc4ccc(c1OC(=O)NCl)c2c43,3200,2 Cl–N and 2 C–O,"C17H8ClNO4, 2 CHNO and 2 Cl"
CC(C)(OONNP)c1ccc(C(C)(C)OONNP)c(C(C)(C)OONNP)c1C(C)(C)OONNP,1000,3 O–O,C18H30N2O5P and 3 PH4N2O
O=C(F)Sc1cc(SC(=O)F)c2c(SC(=O)F)cccc2c1,3200,2 C–S,C11H5FOS3 and 2 CFO
O=C(OC1CC1)C1CC12CC2C(=O)OC1CC1,4000,"6 C–C, C–H and 2 C–O","C3H5O, C3H5, C3H3O, C3H3 and CO2 (carbon dioxide)"
CO[Si](NO)(NSSSC#N)OOc1ccc(Br)cc1,2500,O–H and O–O,C2H6N3O3S3Si and C6H4BrO


| SMILES | first breaks at (K) | bonds broken | pieces |
| --- | --- | --- | --- |
| COCP1(C23CC(c4ccc(F)cc4)(C2)C3)=N[PH](P)=N[PH](C(=O)OOOPNO)=N1 | 1000 | O–O | C14H19FN3O4P4 and PH3NO2 |
| ONBN[SiH2]C1CCC1NO | 3200 | 2 C–C and N–O | C2H9BN3OSi, C2H4 and HO |
| COC(C#CBBr)NNCS[N+](=O)[O-] | 2500 | N–S | C5H9BBrN2OS and NO2 |
| CC1CCCC(C23CC(P[SiH3])(C2)C3)C1 | 4000 | 5 C–C, 2 C–H and P–Si | C5H9, C5H8P, C2H2, H3Si and H |
| CC(C)(P)C(F)(F)Cc1cccc(CC(F)(F)C(C)(C)P)c1 | 4000 | 3 C–C and 2 C–H | C11H11F2P, C3H8P, CH3, CHF2 and H |
| O=C(O)BC1COCCOC(C(=O)N[SiH2]P)CO1 | 1800 | B–C and C–O | C7H17BNO5PSi and CO (carbon monoxide) |
| FPc1cc2ccc3c(PF)cc(PF)c4ccc(c1PF)c2c34 | 4000 | C~C and 2 C–P | C16H8F2P2 and 2 PHF |
| O[SiH2]c1ccc(OOBr)cc1 | 1000 | O–O | C6H7O2Si and BrO |


| SMILES | first breaks at (K) | bonds broken | pieces |
| --- | --- | --- | --- |
| ONB1NBNB(NO)N1 | none up to 4000 | none | B3H8N5O2 |
| [SiH3]N=N[SiH2]N=N[SiH3] | 1800 | 2 N–Si and Si–H | Si2H4N2, H4Si and N2 |
| ClNNPPC12C3C4(PPNNCl)C1C1(PPNNCl)C2(PPNNCl)C3(PPNNCl)C41PPNNCl | 1000 | Cl–N and P–H | C8H25Cl5N12P12 and HCl |
| O=C(O[SiH3])c1ccc(C(=O)O[SiH3])c(C(=O)O[SiH3])c1 | 4000 | C=O, C–C and O–Si | C8H12O5Si3 and CO (carbon monoxide) |


| SMILES | first breaks at (K) | bonds broken | pieces |
| --- | --- | --- | --- |
| FC(F)(F)C(F)(F)SC#C[SiH]([SiH3])C#CSC(F)(F)C(F)(F)F | 3200 | 3 Si–H and Si–Si | C8F10S2Si, H2Si and H2 (hydrogen) |
| N#CC(F)(F)NNC1COC(C23CC(C=O)(C2)C3)COCCO1 | 4000 | 4 C–C and 2 C–O | C8H10O2, C3H3F2N3O, C2H4 and CH2O |
| O=S(=O)(C12CC3CC(CC(C3)C1)C2)C12CC3CC(CC(C3)C1)C2 | 2500 | C–S | C10H15O2S and C10H15 |
| ClC=CC1CC12CC2C=CCl | 4000 | 3 C–C and 2 C–H | C6H7Cl and C3H3Cl |
| CONC(=O)[SiH2]c1ccc([SiH]([SiH3])c2ccc([SiH2]C(=O)NOC)cc2)cc1 | 3200 | C–H, C–N, 2 C–Si, N–O, Si–H and Si–Si | C13H16NOSi3, H4Si, CH2O, CHNO, CO (carbon monoxide) and H |
| NNC(=O)C12CC(C34CC([N+](=O)[O-])(C3)C4)(C1)C2 | 3200 | 5 C–C, C–H and C–N | C11H15N2O and NO2 |
| C=C[SiH2]C1CC([SiH2]C=C)CC([SiH2]C=C)C1 | none up to 4000 | none | C12H24Si3 |
| O=C(NNB1NBNB(Sc2ccc(C3CCCCC3)cc2)N1)OC(F)(F)F | 4000 | 2 C–C, C–F, C–H, C–O and N–H | C7H9B3N5OS, C6H10, CF2O, HF and H |
| COC(C)(C)[Si]1(OOC#CBCl)O[SiH](OOC#CC#CCl)O[SiH](C(=O)N/C=C/OOC(C)(C)C)O1 | 1000 | C–H, C–Si and 2 O–O | C7H15NO8Si3, C4H8O, C2HBClO and C4ClO |
| [N-]=[N+]=NOC(=O)C12CC(P3(C45CC(C(=O)ON=[N+]=[N-])(C4)C5)=N[PH2]=NP(C45CC(C(=O)ON=[N+]=[N-])(C4)C5)(C45CC(C(=O)ON=[N+]=[N-])(C4)C5)=N3)(C1)C2 | 2500 | 9 C–C, 3 C–O and 3 N=N | C21H26N6O2P3, 3 N2, 3 NO and 3 CO (carbon monoxide) |
| FC(F)(F)C#CN=Nc1ccc(N=NC#CC(F)(F)F)c(N=NC#CC(F)(F)F)c1 | 3200 | C–H and 4 C–N | C9H2F3N2, C3HF3, C3F3 and 2 N2 (nitrogen) |
| O=C(O)OOPc1sc(F)c(NNc2ccccc2)c1CC12CC3CC(CC(C3)C1)C2 | 1000 | O–O | C21H25FN2OPS and CHO3 |
| O=CP1(C=O)=NP(C=O)(C=O)=NP(C=O)(C=O)=N1 | 4000 | 6 C–H, 6 C–P and N–P | P3H2N3, 6 CO (carbon monoxide) and 4 H |
| CC(C)(C)PPNNc1ccc2ccc3c(C(C)(C)NN/N=N/[N+](=O)[O-])cc(SC#N)c4ccc1c2c43 | 1800 | 2 N–N | C24H28N5P2S, NO2 and N2 |
| C=CC(F)(F)C(=O)BC12CC(OOc3ccccc3)(C1)C2 | 1800 | 2 C–C and O–O | C9H10BF2O2 and C6H5O |
| CC(C)(SSc1ccc2c(c1)C1(SSC(C)(C)[N+](=O)[O-])c3ccc(SSC(C)(C)[N+](=O)[O-])cc3C2(SSC(C)(C)[N+](=O)[O-])c2cc(SSC(C)(C)[N+](=O)[O-])ccc21)[N+](=O)[O-] | 1800 | C–N and S–S | C32H33N4O8S9, C3H6S and NO2 |
| CSSC(=O)NS(=O)(=O)NCC(=O)F | 3200 | C–S and N–S | C2H3FNO3S, CH3S2 and CHNO |
| [N-]=[N+]=NSS[SiH2]C12C3C4C5(C(=O)NNNC6CC6)C3C1(C#C[N+](=O)[O-])C5(N)C42P | 2500 | N=N, Si–H and S–S | C14H17N5O3PSSi, N2 (nitrogen) and NS |
| FC(F)(PSSS)B1N(C(F)(F)PSSS)BNBN1C(F)(F)PSSS | 2500 | C–P and S–S | C3H7B3F6N3P2S6, PHS and HS2 |
| C1CC(N=NSS/N=N/C2CC2)CC(N=NSS/N=N/C2CC2)C1 | 1800 | C–H, 4 C–N and 4 N–S | C6H10, 2 C3H5, 4 N2 and 2 S2 |